Effects of one substituent, computed (gas phase, 298.15 K, ±2 kJ/mol)

**Bond dissociation enthalpy**

| substituent | molecule | product | bond dissociation enthalpy (kJ/mol) |
| --- | --- | --- | --- |
| vinyl | C=CCCc1cccc(S)c1 | C=C[CH]Cc1cccc(S)c1 + [H] | 359 |
| amino | NCCc1cccc(S)c1 | N[CH]Cc1cccc(S)c1 + [H] | 385 |
| methylthio | CSCCc1cccc(S)c1 | CS[CH]Cc1cccc(S)c1 + [H] | 391 |
| carbamoyl | NC(=O)CCc1cccc(S)c1 | NC(=O)[CH]Cc1cccc(S)c1 + [H] | 396 |
| methoxycarbonyl | COC(=O)CCc1cccc(S)c1 | COC(=O)[CH]Cc1cccc(S)c1 + [H] | 396 |
| methoxy | COCCc1cccc(S)c1 | CO[CH]Cc1cccc(S)c1 + [H] | 397 |
| mercapto | SCCc1cccc(S)c1 | S[CH]Cc1cccc(S)c1 + [H] | 399 |
| hydroxy | OCCc1cccc(S)c1 | O[CH]Cc1cccc(S)c1 + [H] | 399 |
| nitro | O=[N+]([O-])CCc1cccc(S)c1 | O=[N+]([O-])[CH]Cc1cccc(S)c1 + [H] | 406 |
| cyclopropyl | Sc1cccc(CCC2CC2)c1 | Sc1cccc(C[CH]C2CC2)c1 + [H] | 407 |
| chloro | Sc1cccc(CCCl)c1 | Sc1cccc(C[CH]Cl)c1 + [H] | 410 |
| acetoxy | CC(=O)OCCc1cccc(S)c1 | CC(=O)O[CH]Cc1cccc(S)c1 + [H] | 412 |
| bromo | Sc1cccc(CCBr)c1 | Sc1cccc(C[CH]Br)c1 + [H] | 415 |
| ethyl | CCCCc1cccc(S)c1 | CC[CH]Cc1cccc(S)c1 + [H] | 415 |
| isopropyl | CC(C)CCc1cccc(S)c1 | CC(C)[CH]Cc1cccc(S)c1 + [H] | 417 |
| tert-butyl | CC(C)(C)CCc1cccc(S)c1 | CC(C)(C)[CH]Cc1cccc(S)c1 + [H] | 418 |
| hydroxymethyl | OCCCc1cccc(S)c1 | OC[CH]Cc1cccc(S)c1 + [H] | 418 |
| methylsulfonyl | CS(=O)(=O)CCc1cccc(S)c1 | CS(=O)(=O)[CH]Cc1cccc(S)c1 + [H] | 420 |
| H | CCc1cccc(S)c1 | [CH2]Cc1cccc(S)c1 + [H] | 426 |
| trifluoromethyl | FC(F)(F)CCc1cccc(S)c1 | FC(F)(F)[CH]Cc1cccc(S)c1 + [H] | 429 |

| substituent | molecule | product | bond dissociation enthalpy (kJ/mol) |
| --- | --- | --- | --- |
| isopropenyl | C=C(C)C(O)C(=O)Cc1ccc(Cl)cc1 | C=C(C)[C](O)C(=O)Cc1ccc(Cl)cc1 + [H] | 318 |
| silyl | O=C(Cc1ccc(Cl)cc1)C(O)[SiH3] | O=C(Cc1ccc(Cl)cc1)[C](O)[SiH3] + [H] | 327 |
| H | O=C(CO)Cc1ccc(Cl)cc1 | O=C([CH]O)Cc1ccc(Cl)cc1 + [H] | 337 |
| cyanomethyl | N#CCC(O)C(=O)Cc1ccc(Cl)cc1 | N#CC[C](O)C(=O)Cc1ccc(Cl)cc1 + [H] | 338 |
| methoxycarbonyl | COC(=O)C(O)C(=O)Cc1ccc(Cl)cc1 | COC(=O)[C](O)C(=O)Cc1ccc(Cl)cc1 + [H] | 343 |
| bromo | O=C(Cc1ccc(Cl)cc1)C(O)Br | O=C(Cc1ccc(Cl)cc1)[C](O)Br + [H] | 356 |

**Deprotonation enthalpy**

| substituent | molecule | product | deprotonation enthalpy (kJ/mol) |
| --- | --- | --- | --- |
| nitro | C#CCNC[N+](=O)[O-] | C#CCN[CH-][N+](=O)[O-] | 1476 |
| formyl | C#CCNCC=O | C#CCN[CH-]C=O | 1498 |
| acetyl | C#CCNCC(C)=O | C#CCN[CH-]C(C)=O | 1509 |
| carboxy | C#CCNCC(=O)O | C#CCN[CH-]C(=O)O | 1520 |
| methylsulfonyl | C#CCNCS(C)(=O)=O | C#CCN[CH-]S(C)(=O)=O | 1531 |
| methoxycarbonyl | C#CCNCC(=O)OC | C#CCN[CH-]C(=O)OC | 1532 |
| cyano | C#CCNCC#N | C#CCN[CH-]C#N | 1545 |
| carbamoyl | C#CCNCC(N)=O | C#CCN[CH-]C(N)=O | 1552 |